Reaction enthalpies from bond strengths, computed (isolated molecules, 298.15 K, bond dissociation enthalpies in kJ/mol, machine-learned potential, ±3 kJ/mol):

O=C(O)C1CC1C=COc1ccccc1 + ClCl → ClC1CC1C=COc1ccccc1 + O=C(O)Cl: ΔH -54 kJ/mol
  broken: C-C in O=C(O)C1CC1C=COc1ccccc1 438, Cl-Cl in ClCl 242
  formed: C-Cl in ClC1CC1C=COc1ccccc1 382, C-Cl in O=C(O)Cl 352